One bond to hydrogen stretched or pressed: calculated positions (Å) and forces (eV/Å, ±0.009); atoms in the order of the SMILES, hydrogens last

| molecule | bond | relaxed length (Å) | length (Å) | force on H, away from its neighbour (eV/Å) | energy above the relaxed shape (eV) |
| --- | --- | --- | --- | --- | --- |
| C=CCC/C(=N/C)OC | C1–H10 | 1.09 | 1.41 | -4.70 | 1.03 |
| OB(O)c1ccc(F)[nH]1 | N9–H14 | 1.01 | 1.10 | -3.45 | 0.19 |
| O=C1[C@@H](C2CC2)CC[C@H]1Cl | C6–H15 | 1.08 | 0.95 | 6.72 | 0.38 |
| C=C(C)CS(=O)(=O)O | C4–H15 | 1.09 | 1.20 | -2.64 | 0.16 |
| C=CCC#COC(C)=O | C8–H17 | 1.09 | 1.41 | -4.60 | 1.01 |
| COCCOC(=N)Cc1ccc(F)cc1 | C4–H21 | 1.09 | 1.01 | 3.75 | 0.15 |
| CO[C@H]1C[C@@H]1/C=C/c1ccc(Cl)cc1 | C3–H18 | 1.09 | 1.00 | 3.73 | 0.15 |
| [N-]=[N+]=N/C=C\C(F)F | C4–H9 | 1.08 | 1.31 | -4.11 | 0.55 |

## C=CCC/C(=N/C)OC

Positions:
C1 -0.31 -2.02 -2.83
C2 -0.68 -1.29 -1.78
C3 -0.53 0.20 -1.72
C4 0.45 0.65 -0.64
C5 -0.06 0.46 0.76
N6 -1.25 0.09 0.99
C7 -1.65 -0.04 2.38
O8 0.78 0.72 1.80
C9 2.12 1.13 1.53
H10 0.25 -1.43 -3.98
H11 -0.43 -3.10 -2.83
H12 -1.11 -1.76 -0.91
H13 -0.18 0.57 -2.68
H14 -1.50 0.66 -1.51
H15 1.39 0.11 -0.76
H16 0.68 1.71 -0.78
H17 -2.69 -0.32 2.42
H18 -1.51 0.89 2.93
H19 -1.05 -0.81 2.89
H20 2.69 0.33 1.06
H21 2.15 2.03 0.92
H22 2.56 1.34 2.50

Forces:
C1 1.53 1.79 -3.14
C2 0.22 0.25 -0.46
C3 -0.02 0.09 0.03
C4 -0.03 -0.02 0.01
C5 0.00 -0.01 0.00
N6 0.01 -0.01 0.00
C7 -0.01 -0.01 0.01
O8 0.00 0.00 0.00
C9 0.00 -0.01 0.03
H10 -1.85 -1.97 3.84
H11 0.13 0.02 -0.28
H12 -0.01 -0.09 -0.02
H13 0.00 -0.05 0.01
H14 0.00 -0.01 0.01
H15 0.01 0.00 0.00
H16 0.00 0.00 -0.01
H17 0.01 0.00 0.00
H18 0.00 0.00 -0.01
H19 -0.01 0.01 0.00
H20 0.00 0.00 -0.01
H21 0.00 0.01 -0.01
H22 0.00 0.00 -0.01

## OB(O)c1ccc(F)[nH]1

Positions:
O1 -0.64 -0.41 2.36
B2 -0.99 0.29 1.23
O3 -2.06 1.14 1.14
C4 -0.11 0.08 -0.01
C5 -0.16 0.61 -1.29
C6 0.92 0.08 -2.05
C7 1.58 -0.76 -1.19
F8 2.66 -1.50 -1.39
N9 0.99 -0.77 0.02
H10 -1.20 -0.26 3.12
H11 -2.58 1.23 1.94
H12 -0.90 1.30 -1.63
H13 1.18 0.27 -3.07
H14 1.32 -1.35 0.90

Forces:
O1 0.01 0.01 0.00
B2 0.01 -0.02 -0.01
O3 0.01 0.00 0.00
C4 -0.01 0.00 0.06
C5 0.03 -0.03 0.00
C6 -0.05 0.03 0.02
C7 0.10 -0.10 0.06
F8 -0.01 0.01 0.00
N9 0.97 -1.72 2.60
H10 -0.01 0.00 0.00
H11 -0.01 0.00 0.01
H12 -0.01 0.01 0.00
H13 0.01 0.00 -0.01
H14 -1.03 1.82 -2.74

## O=C1[C@@H](C2CC2)CC[C@H]1Cl

Positions:
O1 -0.49 -2.38 -0.22
C2 -0.61 -1.23 -0.56
C3 -0.22 0.01 0.24
C4 1.19 -0.06 0.76
C5 1.54 0.68 2.02
C6 1.48 -0.82 2.02
C7 -0.53 1.18 -0.69
C8 -1.65 0.66 -1.60
C9 -1.25 -0.78 -1.88
Cl10 0.04 -0.85 -3.11
H11 -0.90 0.03 1.10
H12 1.95 -0.09 -0.01
H13 2.51 1.15 2.08
H14 0.75 1.22 2.52
H15 2.30 -1.30 2.07
H16 0.64 -1.30 2.51
H17 0.35 1.41 -1.29
H18 -0.81 2.08 -0.15
H19 -1.78 1.24 -2.51
H20 -2.60 0.66 -1.06
H21 -2.05 -1.44 -2.21

Forces:
O1 -0.01 0.02 -0.01
C2 0.01 -0.01 0.03
C3 -0.02 0.00 -0.01
C4 -0.04 0.04 0.03
C5 -0.04 0.02 -0.02
C6 -5.66 3.25 -0.31
C7 0.00 0.00 -0.01
C8 0.01 -0.02 0.00
C9 0.00 0.00 0.01
Cl10 0.00 0.00 0.00
H11 0.01 0.00 -0.01
H12 0.00 -0.01 0.01
H13 0.01 -0.01 0.00
H14 -0.01 0.01 -0.01
H15 5.80 -3.37 0.33
H16 -0.05 0.07 -0.02
H17 0.00 0.00 0.00
H18 0.00 0.01 0.01
H19 -0.01 0.01 -0.01
H20 0.00 0.00 0.00
H21 0.00 0.01 -0.01

## C=C(C)CS(=O)(=O)O

Positions:
C1 0.43 0.06 1.80
C2 -0.11 -0.46 0.69
C3 0.11 -1.87 0.26
C4 -1.00 0.38 -0.18
S5 -0.12 1.14 -1.53
O6 0.68 0.15 -2.17
O7 -1.03 1.95 -2.26
O8 0.84 2.14 -0.77
H9 0.23 1.09 2.09
H10 1.07 -0.52 2.43
H11 0.53 -1.91 -0.74
H12 0.79 -2.39 0.95
H13 -0.83 -2.42 0.24
H14 -1.46 1.21 0.36
H15 -1.86 -0.26 -0.71
H16 1.64 1.66 -0.52

Forces:
C1 -0.03 0.03 0.00
C2 -0.06 -0.05 -0.03
C3 0.02 -0.03 0.01
C4 -1.68 -1.29 -1.05
S5 -0.10 -0.11 -0.06
O6 0.01 0.03 0.01
O7 0.02 0.01 0.01
O8 -0.02 0.01 0.01
H9 0.00 -0.01 0.00
H10 0.01 0.00 -0.01
H11 0.00 0.01 0.00
H12 0.00 0.00 -0.01
H13 -0.01 0.00 0.00
H14 -0.07 -0.04 -0.03
H15 1.89 1.44 1.15
H16 0.02 -0.01 0.01

## C=CCC#COC(C)=O

Positions:
C1 1.22 -2.17 0.93
C2 0.73 -1.89 2.14
C3 -0.14 -0.71 2.47
C4 -0.43 0.14 1.33
C5 -0.63 0.81 0.35
O6 -0.88 1.58 -0.69
C7 -0.31 1.17 -1.89
C8 -0.68 2.12 -2.97
O9 0.37 0.19 -1.97
H10 1.01 -1.54 0.08
H11 1.84 -3.04 0.78
H12 0.96 -2.54 2.97
H13 0.34 -0.13 3.26
H14 -1.08 -1.08 2.90
H15 -0.23 1.80 -3.91
H16 -1.76 2.16 -3.06
H17 -0.23 3.42 -2.64

Forces:
C1 -0.01 0.02 -0.01
C2 0.02 -0.04 0.01
C3 -0.01 0.01 -0.03
C4 0.01 -0.04 0.07
C5 -0.02 0.03 -0.07
O6 -0.02 -0.04 0.01
C7 0.07 0.38 0.17
C8 1.22 3.40 0.90
O9 0.01 -0.04 -0.09
H10 0.00 -0.01 0.01
H11 0.00 0.00 0.00
H12 -0.01 0.01 -0.01
H13 0.00 0.01 0.01
H14 -0.01 0.00 0.00
H15 0.12 0.24 0.03
H16 0.07 0.29 0.07
H17 -1.47 -4.22 -1.08

## COCCOC(=N)Cc1ccc(F)cc1

Positions:
C1 2.51 3.77 1.42
O2 1.50 3.56 0.46
C3 0.31 3.10 1.06
C4 -0.71 2.85 -0.01
O5 -0.34 1.77 -0.87
C6 -0.59 0.53 -0.41
N7 -1.15 0.32 0.70
C8 -0.09 -0.48 -1.43
C9 -0.34 -1.91 -1.03
C10 -1.52 -2.55 -1.38
C11 -1.78 -3.86 -0.98
C12 -0.82 -4.51 -0.22
F13 -1.06 -5.77 0.17
C14 0.37 -3.91 0.15
C15 0.60 -2.60 -0.26
H16 2.21 4.52 2.16
H17 2.75 2.84 1.95
H18 3.40 4.11 0.89
H19 0.49 2.19 1.63
H20 -0.09 3.86 1.75
H21 -0.77 3.65 -0.62
H22 -1.68 2.64 0.44
H23 -1.26 -0.68 0.85
H24 0.97 -0.30 -1.57
H25 -0.57 -0.26 -2.38
H26 -2.26 -2.02 -1.97
H27 -2.69 -4.37 -1.25
H28 1.08 -4.45 0.74
H29 1.52 -2.11 0.02

Forces:
C1 -0.01 0.01 0.00
O2 -0.02 0.00 0.00
C3 0.02 -0.05 0.08
C4 0.20 -2.80 2.17
O5 0.00 -0.07 -0.01
C6 0.04 0.03 -0.03
N7 -0.01 -0.02 0.01
C8 0.00 -0.03 0.01
C9 -0.01 0.01 0.01
C10 0.00 0.02 0.00
C11 -0.03 -0.03 -0.02
C12 0.01 0.00 0.01
F13 0.00 0.00 0.00
C14 -0.02 0.02 -0.01
C15 0.01 -0.01 0.00
H16 0.00 -0.01 -0.01
H17 0.00 -0.01 0.00
H18 0.00 0.00 0.00
H19 0.01 0.00 0.01
H20 0.00 0.01 0.00
H21 -0.23 2.97 -2.28
H22 0.01 -0.04 0.04
H23 0.00 0.00 0.01
H24 0.00 0.00 0.00
H25 -0.01 0.00 -0.01
H26 0.00 -0.01 0.00
H27 0.03 0.02 0.01
H28 0.00 -0.01 0.01
H29 0.00 -0.01 0.00

## CO[C@H]1C[C@@H]1/C=C/c1ccc(Cl)cc1

Positions:
C1 0.62 -1.81 -4.08
O2 0.70 -0.40 -4.08
C3 0.75 0.10 -2.79
C4 0.22 1.47 -2.58
C5 -0.55 0.29 -2.03
C6 -0.61 -0.01 -0.59
C7 -0.19 0.79 0.40
C8 -0.21 0.46 1.82
C9 -0.15 1.49 2.77
C10 -0.18 1.23 4.13
C11 -0.27 -0.08 4.56
Cl12 -0.31 -0.42 6.26
C13 -0.32 -1.13 3.65
C14 -0.28 -0.86 2.30
H15 0.57 -2.13 -5.12
H16 1.50 -2.26 -3.61
H17 -0.28 -2.15 -3.55
H18 1.54 -0.19 -2.25
H19 0.74 2.12 -1.90
H20 -0.20 1.95 -3.46
H21 -1.42 0.01 -2.61
H22 -1.03 -0.98 -0.34
H23 0.17 1.78 0.15
H24 -0.08 2.52 2.43
H25 -0.14 2.04 4.85
H26 -0.37 -2.15 4.01
H27 -0.29 -1.68 1.59

Forces:
C1 0.00 0.01 0.03
O2 -0.05 0.01 -0.11
C3 -2.83 1.03 -1.89
C4 -0.04 0.02 0.00
C5 -0.05 0.03 -0.01
C6 0.03 0.03 0.01
C7 -0.03 -0.05 -0.04
C8 0.00 0.00 0.03
C9 0.00 0.00 0.03
C10 0.01 -0.02 -0.04
C11 0.00 0.02 0.01
Cl12 0.00 0.00 -0.01
C13 0.00 -0.04 0.03
C14 0.00 0.01 -0.02
H15 0.00 -0.01 -0.01
H16 0.00 -0.02 0.00
H17 0.00 -0.01 -0.01
H18 2.96 -1.07 2.01
H19 0.00 -0.01 -0.01
H20 -0.01 0.00 0.01
H21 -0.01 0.00 -0.01
H22 0.00 -0.01 0.01
H23 0.01 0.02 -0.01
H24 0.00 0.01 -0.01
H25 0.00 0.01 0.01
H26 0.00 0.02 -0.01
H27 0.00 0.00 0.01

## [N-]=[N+]=N/C=C\C(F)F

Positions:
N1 1.10 -0.87 -3.43
N2 0.86 -0.55 -2.38
N3 0.72 -0.11 -1.23
C4 -0.44 -0.54 -0.56
C5 -0.72 -0.15 0.69
C6 0.16 0.77 1.46
F7 0.55 0.18 2.62
F8 -0.55 1.88 1.82
H9 -1.24 -1.35 -1.20
H10 -1.61 -0.50 1.18
H11 1.04 1.09 0.92

Forces:
N1 -0.01 -0.03 -0.03
N2 0.03 0.06 0.08
N3 -0.18 -0.15 -0.10
C4 -2.20 -2.30 -1.90
C5 -0.19 -0.15 -0.07
C6 0.03 0.03 -0.01
F7 0.00 -0.01 -0.01
F8 0.00 -0.02 -0.01
H9 2.51 2.55 2.03
H10 0.01 0.01 0.00
H11 0.01 0.00 0.00